Computed bonds broken and formed (isolated molecules, 298.15 K, bond dissociation enthalpies in kJ/mol, from a machine-learned potential, ±2 kJ/mol):

CNC(=O)c1cccc(O)c1 + C (methane) → Cc1cccc(O)c1 + CNC=O
Broken: C-C in CNC(=O)c1cccc(O)c1 425, C-H in C (methane) 438
Formed: C-C in Cc1cccc(O)c1 432, C-H in CNC=O 394
ΔH = 863 - 826 = 37 kJ/mol

O=C(O)CC=C(C1CC1)[N+](=O)[O-] + CCl (chloromethane) → C (methane) + O=C(O)C(Cl)C=C(C1CC1)[N+](=O)[O-]
Broken: H-C in O=C(O)CC=C(C1CC1)[N+](=O)[O-] 341, C-Cl in CCl (chloromethane) 350
Formed: H-C in C (methane) 438, C-Cl in O=C(O)C(Cl)C=C(C1CC1)[N+](=O)[O-] 250
ΔH = 691 - 688 = 3 kJ/mol